Computed isomers of C5H9OP (isolated molecules, 298.15 K, ±0.7 kJ/mol):

| isomer | ΔH relative to the lowest isomer listed (kJ/mol) |
| --- | --- |
| CC(=O)C/C=C/P | 0 |
| CC(=O)C/C=C\P | 1 |